Calculated enthalpies of homolysis (isolated molecules, 298.15 K, ±0.02 eV):

**O=C1CC(Br)CN1Cc1ccccc1**

{"bond": "C-H", "radicals_formed": "O=C1CC(Br)CN1Cc1cc[c]cc1 + [H] (hydrogen atom)", "enthalpy_of_homolysis_ev": 4.898}
{"bond": "C-H", "radicals_formed": "O=C1CC(Br)CN1Cc1[c]cccc1 + [H] (hydrogen atom)", "enthalpy_of_homolysis_ev": 4.892}
{"bond": "C-H", "radicals_formed": "O=C1CC(Br)CN1Cc1c[c]ccc1 + [H] (hydrogen atom)", "enthalpy_of_homolysis_ev": 4.887}
{"bond": "C-H", "radicals_formed": "O=C1C[C](Br)CN1Cc1ccccc1 + [H] (hydrogen atom)", "enthalpy_of_homolysis_ev": 4.211}
{"bond": "C-C", "radicals_formed": "[CH2]N1CC(Br)CC1=O + [c]1ccccc1 (phenyl radical)", "enthalpy_of_homolysis_ev": 4.194}
{"bond": "C-H", "radicals_formed": "O=C1[CH]C(Br)CN1Cc1ccccc1 + [H] (hydrogen atom)", "enthalpy_of_homolysis_ev": 4.075}
{"bond": "C-H", "radicals_formed": "O=C1CC(Br)[CH]N1Cc1ccccc1 + [H] (hydrogen atom)", "enthalpy_of_homolysis_ev": 3.829}
{"bond": "C-H", "radicals_formed": "O=C1CC(Br)CN1[CH]c1ccccc1 + [H] (hydrogen atom)", "enthalpy_of_homolysis_ev": 3.742}
{"bond": "C-N", "radicals_formed": "O=C1CC(Br)C[N]1 + [CH2]c1ccccc1 (benzyl radical)", "enthalpy_of_homolysis_ev": 3.648}
{"bond": "C-Br", "radicals_formed": "O=C1C[CH]CN1Cc1ccccc1 + [Br] (bromine atom)", "enthalpy_of_homolysis_ev": 2.960}

**O=C1CC(Br)CN1Cl**

{"bond": "C-H", "radicals_formed": "O=C1C[C](Br)CN1Cl + [H] (hydrogen atom)", "enthalpy_of_homolysis_ev": 4.222}
{"bond": "C-H", "radicals_formed": "O=C1[CH]C(Br)CN1Cl + [H] (hydrogen atom)", "enthalpy_of_homolysis_ev": 4.091}
{"bond": "C-H", "radicals_formed": "O=C1CC(Br)[CH]N1Cl + [H] (hydrogen atom)", "enthalpy_of_homolysis_ev": 3.931}
{"bond": "C-Br", "radicals_formed": "O=C1C[CH]CN1Cl + [Br] (bromine atom)", "enthalpy_of_homolysis_ev": 2.947}
{"bond": "Cl-N", "radicals_formed": "O=C1CC(Br)C[N]1 + [Cl] (chlorine atom)", "enthalpy_of_homolysis_ev": 2.748}

**O=C1CC(Br)CN1F**

{"bond": "C-H", "radicals_formed": "O=C1C[C](Br)CN1F + [H] (hydrogen atom)", "enthalpy_of_homolysis_ev": 4.230}
{"bond": "C-H", "radicals_formed": "O=C1[CH]C(Br)CN1F + [H] (hydrogen atom)", "enthalpy_of_homolysis_ev": 4.086}
{"bond": "C-H", "radicals_formed": "O=C1CC(Br)[CH]N1F + [H] (hydrogen atom)", "enthalpy_of_homolysis_ev": 3.996}
{"bond": "F-N", "radicals_formed": "O=C1CC(Br)C[N]1 + [F] (fluorine atom)", "enthalpy_of_homolysis_ev": 3.008}
{"bond": "C-Br", "radicals_formed": "O=C1C[CH]CN1F + [Br] (bromine atom)", "enthalpy_of_homolysis_ev": 2.941}

**O=C1CC(Br)CN1O**

{"bond": "C-H", "radicals_formed": "O=C1C[C](Br)CN1O + [H] (hydrogen atom)", "enthalpy_of_homolysis_ev": 4.217}
{"bond": "C-H", "radicals_formed": "O=C1[CH]C(Br)CN1O + [H] (hydrogen atom)", "enthalpy_of_homolysis_ev": 4.055}
{"bond": "C-H", "radicals_formed": "O=C1CC(Br)[CH]N1O + [H] (hydrogen atom)", "enthalpy_of_homolysis_ev": 3.874}
{"bond": "O-H", "radicals_formed": "[O]N1CC(Br)CC1=O + [H] (hydrogen atom)", "enthalpy_of_homolysis_ev": 3.477}
{"bond": "N-O", "radicals_formed": "O=C1CC(Br)C[N]1 + [OH] (hydroxyl radical)", "enthalpy_of_homolysis_ev": 2.993}
{"bond": "C-Br", "radicals_formed": "O=C1C[CH]CN1O + [Br] (bromine atom)", "enthalpy_of_homolysis_ev": 2.937}

**O=C1CC(Br)CN1S**

{"bond": "C-H", "radicals_formed": "O=C1C[C](Br)CN1S + [H] (hydrogen atom)", "enthalpy_of_homolysis_ev": 4.206}
{"bond": "C-H", "radicals_formed": "O=C1[CH]C(Br)CN1S + [H] (hydrogen atom)", "enthalpy_of_homolysis_ev": 4.087}
{"bond": "C-H", "radicals_formed": "O=C1CC(Br)[CH]N1S + [H] (hydrogen atom)", "enthalpy_of_homolysis_ev": 3.892}
{"bond": "S-H", "radicals_formed": "O=C1CC(Br)CN1[S] + [H] (hydrogen atom)", "enthalpy_of_homolysis_ev": 3.257}
{"bond": "N-S", "radicals_formed": "O=C1CC(Br)C[N]1 + [SH] (sulfanyl radical)", "enthalpy_of_homolysis_ev": 3.081}
{"bond": "C-Br", "radicals_formed": "O=C1C[CH]CN1S + [Br] (bromine atom)", "enthalpy_of_homolysis_ev": 2.946}

**O=C1CC(Br)CN1c1ccccc1**

{"bond": "C-H", "radicals_formed": "O=C1CC(Br)CN1c1cc[c]cc1 + [H] (hydrogen atom)", "enthalpy_of_homolysis_ev": 4.920}
{"bond": "C-H", "radicals_formed": "O=C1CC(Br)CN1c1c[c]ccc1 + [H] (hydrogen atom)", "enthalpy_of_homolysis_ev": 4.881}
{"bond": "C-H", "radicals_formed": "O=C1CC(Br)CN1c1[c]cccc1 + [H] (hydrogen atom)", "enthalpy_of_homolysis_ev": 4.856}
{"bond": "C-N", "radicals_formed": "O=C1CC(Br)C[N]1 + [c]1ccccc1 (phenyl radical)", "enthalpy_of_homolysis_ev": 4.721}
{"bond": "C-H", "radicals_formed": "O=C1C[C](Br)CN1c1ccccc1 + [H] (hydrogen atom)", "enthalpy_of_homolysis_ev": 4.208}
{"bond": "C-H", "radicals_formed": "O=C1[CH]C(Br)CN1c1ccccc1 + [H] (hydrogen atom)", "enthalpy_of_homolysis_ev": 4.044}
{"bond": "C-H", "radicals_formed": "O=C1CC(Br)[CH]N1c1ccccc1 + [H] (hydrogen atom)", "enthalpy_of_homolysis_ev": 3.839}
{"bond": "C-Br", "radicals_formed": "O=C1C[CH]CN1c1ccccc1 + [Br] (bromine atom)", "enthalpy_of_homolysis_ev": 2.948}